Calculated conformers of C=C[C@H](CP(C)C)OC(C)=O (gas phase, atoms numbered as in the SMILES, hydrogens last, machine-learned potential, ±0.004 eV)

conformer: shape | ΔE (eV)
1: C1-C2-C3-C4 -116°; C2-C3-C4-P5 -177°; C3-C4-P5-C6 -175°; C2-C3-O8-C9 -137°; C3-O8-C9-C10 -175° | 0.000
2: C1-C2-C3-C4 124°; C2-C3-C4-P5 72°; C3-C4-P5-C6 80°; C2-C3-O8-C9 -156°; C3-O8-C9-C10 -180° | 0.021
3: C1-C2-C3-C4 -8°; C2-C3-C4-P5 -176°; C3-C4-P5-C6 -74°; C2-C3-O8-C9 -135°; C3-O8-C9-C10 -174° | 0.024
4: C1-C2-C3-C4 -116°; C2-C3-C4-P5 66°; C3-C4-P5-C6 -94°; C2-C3-O8-C9 -156°; C3-O8-C9-C10 -180° | 0.033
5: C1-C2-C3-C4 128°; C2-C3-C4-P5 -56°; C3-C4-P5-C6 -177°; C2-C3-O8-C9 -156°; C3-O8-C9-C10 -179° | 0.057